# Enthalpies of isomers of C8H12O3, computed (isolated molecules, 298.15 K, ±0.9 kJ/mol)

{"isomer": "CC(=O)O[C@H]1CC[C@@H](C=O)C1", "enthalpy_above_the_lowest_of_these_kj_per_mol": 0}
{"isomer": "CC(=O)O[C@H]1CC[C@H](C=O)C1", "enthalpy_above_the_lowest_of_these_kj_per_mol": 3}